Calculated positions (Å) and forces (kJ/mol/Å, ±0.9), a distorted molecule. Atoms in the order of the SMILES, hydrogens last

## CP(C)/C=C(\O)Cc1ccc(C#N)cc1

Energy above the relaxed shape: 193.6 kJ/mol

{"atoms": ["C", "P", "C", "C", "C", "O", "C", "C", "C", "C", "C", "C", "N", "C", "C", "H", "H", "H", "H", "H", "H", "H", "H", "H", "H", "H", "H", "H", "H"],
 "positions": [[2.281, 0.672, 2.739], [1.554, -1.01, 2.432], [0.095, -0.798, 3.549], [0.739, -0.792, 0.844], [0.988, -1.693, -0.201], [1.782, -2.73, 0.034], [0.509, -1.618, -1.578], [-0.329, -0.345, -1.778], [-1.776, -0.472, -1.577], [-2.516, 0.622, -1.76], [-1.911, 1.869, -2.127], [-2.828, 3.116, -2.371], [-3.462, 3.975, -2.639], [-0.529, 1.856, -2.487], [0.213, 0.76, -2.241], [3.136, 0.73, 2.142], [2.616, 0.655, 3.762], [1.573, 1.424, 2.646], [0.372, -0.799, 4.639], [-0.656, -1.686, 3.56], [-0.487, 0.077, 3.238], [0.164, 0.119, 0.621], [2.116, -2.832, 0.96], [1.405, -1.574, -2.254], [-0.102, -2.526, -1.754], [-2.241, -1.407, -1.281], [-3.739, 0.644, -1.646], [-0.134, 2.877, -2.812], [1.28, 0.796, -2.419]],
 "forces": [[-4.4, -238.7, 96.0], [-55.6, 24.4, 47.4], [-135.8, -182.0, 101.8], [9.9, -47.7, -207.3], [24.3, 210.2, 400.3], [94.8, -190.2, -27.8], [-29.5, 76.3, -88.2], [-288.2, -475.2, 94.1], [274.0, -89.6, 3.9], [-427.3, 311.4, -8.3], [-73.8, 67.4, -112.4], [648.2, -850.7, 204.2], [-437.4, 591.0, -165.0], [-279.8, 455.1, 28.8], [254.6, 110.4, -81.8], [112.5, 61.1, -108.5], [15.3, 1.5, 47.6], [-110.4, 146.5, -55.9], [6.7, 57.9, -101.8], [132.2, 122.3, -58.0], [19.4, 0.6, 37.0], [13.1, -49.7, 16.7], [-65.8, 74.5, -78.7], [-83.9, -35.2, 44.6], [44.0, 44.3, -29.0], [32.1, 7.2, -7.1], [324.9, -25.9, -15.1], [-17.7, -173.9, 30.2], [3.5, -3.1, -7.7]]}